Computed electron affinities of radicals (gas phase, 298.15 K, ±0.018 eV):

radical,anion,electron affinity (eV)
NC(=O)[C](O)S,NC(=O)[C-](O)S,1.455
N#C[C](O)S,N#C[C-](O)S,1.742
O=C[C](O)S,O=C[C-](O)S,1.789
[NH]c1ccc(C(O)S)cc1,[NH-]c1ccc(C(O)S)cc1,1.964
C[Si](C)(C)C(O)[S],C[Si](C)(C)C(O)[S-],2.347
Nc1ccc(C(O)[S])cc1,Nc1ccc(C(O)[S-])cc1,2.495
NC(O)[S],NC(O)[S-],2.541
NC(=O)C(O)[S],NC(=O)C(O)[S-],2.796
O=CC(O)[S],O=CC(O)[S-],2.944
N#CC(O)[S],N#CC(O)[S-],3.209
[NH]C(=O)C(O)S,[NH-]C(=O)C(O)S,3.505